Distorted molecules: calculated positions (Å), displacements from the relaxed shape (Å), forces (kcal/mol/Å, ±0.2) and work on the way back, half of force times distance (kcal/mol); atoms in the order of the SMILES, hydrogens last

# CCC(=C=O)C1CCC1

21
positions, displacements, forces, work
C 1.039 -1.515 -2.118 -0.102 -0.042 -0.070 176.9 74.0 108.4 14.4
C 0.907 -1.714 -0.560 0.000 0.000 0.000 -17.1 -6.2 -23.1 0.0
C -0.301 -0.981 -0.027 0.000 0.000 0.000 -0.9 -0.1 3.4 0.0
C -1.339 -1.653 0.416 0.000 0.000 0.000 -0.6 -0.1 1.0 0.0
O -2.261 -2.252 0.812 0.000 0.000 0.000 0.5 0.3 -0.5 0.0
C -0.310 0.517 0.035 0.000 0.000 0.000 -0.2 0.3 -0.7 0.0
C 0.664 1.230 1.009 0.000 0.000 0.000 0.3 0.0 0.1 0.0
C -0.436 2.287 1.244 0.000 0.000 0.000 -0.2 -0.2 -0.5 0.0
C -1.469 1.258 0.736 0.000 0.000 0.000 0.5 0.0 0.2 0.0
H 0.291 -1.826 -2.632 0.000 0.000 0.000 -111.4 -46.5 -74.8 0.0
H 2.033 -1.997 -2.389 0.000 0.000 0.000 -32.2 5.4 -2.5 0.0
H 1.277 -0.413 -2.260 0.000 0.000 0.000 -16.5 -28.1 -5.1 0.0
H 0.803 -2.783 -0.373 0.000 0.000 0.000 -0.3 -0.5 2.9 0.0
H 1.784 -1.385 0.005 0.000 0.000 0.000 1.7 1.8 -9.6 0.0
H -0.176 0.933 -0.968 0.000 0.000 0.000 0.1 -0.2 0.2 0.0
H 1.626 1.562 0.622 0.000 0.000 0.000 -0.2 0.0 0.0 0.0
H 0.821 0.618 1.897 0.000 0.000 0.000 -0.1 0.0 0.0 0.0
H -0.560 2.674 2.252 0.000 0.000 0.000 0.0 0.1 0.4 0.0
H -0.338 3.121 0.551 0.000 0.000 0.000 0.1 0.1 0.0 0.0
H -2.294 1.609 0.120 0.000 0.000 0.000 -0.1 0.1 -0.1 0.0
H -1.865 0.666 1.562 0.000 0.000 0.000 -0.2 -0.1 0.1 0.0

Sum of the work: 14.4 kcal/mol. Energy above the relaxed shape: 13.0 kcal/mol

# C=CO[C@@H](/C=C\C(F)F)[S@](C)=O

22
positions, displacements, forces, work
C -0.969 1.924 -3.135 -0.049 -0.039 -0.032 85.0 74.7 136.9 5.7
C -0.640 0.922 -2.271 -0.004 0.030 0.099 -82.4 -50.4 -144.0 7.7
O 0.056 0.894 -1.209 -0.072 -0.095 0.027 40.2 98.6 22.8 5.8
C 0.037 -0.151 -0.398 -0.057 -0.017 -0.006 99.5 -30.1 30.7 2.7
C 1.297 0.053 0.531 0.046 0.131 -0.005 -169.8 -504.9 -43.1 36.9
C 1.777 -1.118 1.311 0.042 -0.036 0.043 -121.5 85.5 -169.2 7.7
C 1.288 -2.509 1.222 0.009 0.001 -0.037 -77.8 -22.2 7.8 0.5
F 2.290 -3.316 1.669 -0.038 -0.019 0.043 -22.7 0.5 -17.9 0.0
F 0.815 -2.939 -0.143 -0.101 -0.034 -0.149 38.9 21.5 64.3 7.1
S -1.450 -0.295 0.436 0.067 -0.169 -0.116 -56.7 154.3 -10.2 14.3
C -1.115 1.528 1.390 0.147 0.104 -0.025 -71.3 -81.1 63.6 10.3
O -1.295 -1.021 1.612 0.110 0.186 0.050 10.5 -111.3 104.3 7.2
H -1.389 1.874 -4.046 0.098 0.031 -0.035 -35.0 -18.9 -62.0 0.9
H -0.590 3.041 -2.800 -0.005 0.095 0.013 -24.5 -65.5 -21.6 3.2
H -0.944 -0.133 -2.625 0.013 -0.024 0.005 6.5 32.0 12.0 0.3
H -0.003 -1.061 -0.959 -0.053 0.004 -0.004 24.1 -20.5 -10.9 0.7
H 1.645 0.797 0.722 -0.040 -0.110 0.072 156.0 362.9 80.9 20.2
H 2.391 -0.840 2.005 -0.152 0.046 0.046 89.1 18.0 93.6 4.2
H 0.244 -2.625 1.859 -0.201 0.082 -0.066 67.6 -1.6 -34.0 5.7
H -2.154 1.592 2.040 0.017 -0.017 0.058 64.1 -0.2 -38.9 0.6
H -0.235 1.326 2.087 0.179 0.010 0.000 -29.2 5.0 -29.1 2.6
H -1.049 2.241 0.668 0.053 0.025 -0.017 9.5 53.6 -36.2 -1.2

Sum of the work: 143.0 kcal/mol. Energy above the relaxed shape: 143.0 kcal/mol